Reaction enthalpies from bond strengths, calculated (isolated molecules, 298.15 K, bond dissociation enthalpies in kcal/mol, machine-learned potential, ±0.5 kcal/mol):

CC(C)(Br)CC#N + ammonia (N) -> methylamine (CN) + CC(Br)CC#N
Broken: C-C in CC(C)(Br)CC#N 90.1, N-H in ammonia (N) 107.2
Formed: C-N in methylamine (CN) 84.2, C-H in CC(Br)CC#N 98.2
ΔH = 197.3 - 182.4 = 14.9 kcal/mol

CC(C)(Br)CC(=O)O + hydrogen chloride (Cl) -> CC(C)(Cl)CC(=O)O + hydrogen bromide (Br)
Broken: C-Br in CC(C)(Br)CC(=O)O 69.4, Cl-H in hydrogen chloride (Cl) 103.0
Formed: C-Cl in CC(C)(Cl)CC(=O)O 83.8, Br-H in hydrogen bromide (Br) 87.2
ΔH = 172.4 - 171.0 = 1.4 kcal/mol

CC(C)(Br)CC=O + hydrogen sulfide (S) -> CC(C)(Br)CS + formaldehyde (C=O)
Broken: C-C in CC(C)(Br)CC=O 80.3, S-H in hydrogen sulfide (S) 90.9
Formed: C-S in CC(C)(Br)CS 72.7, C-H in formaldehyde (C=O) 88.1
ΔH = 171.2 - 160.8 = 10.4 kcal/mol

CC(C)(Br)CCO + water (O) -> CC(O)(Br)CCO + methane (C)
Broken: C-C in CC(C)(Br)CCO 87.0, O-H in water (O) 118.6
Formed: C-O in CC(O)(Br)CCO 99.8, C-H in methane (C) 104.7
ΔH = 205.6 - 204.5 = 1.1 kcal/mol

CC(C)(Br)CCc1ccccc1 + hydrogen fluoride (F) -> fluoromethane (CF) + CC(Br)CCc1ccccc1
Broken: C-C in CC(C)(Br)CCc1ccccc1 87.1, F-H in hydrogen fluoride (F) 136.3
Formed: C-F in fluoromethane (CF) 110.3, C-H in CC(Br)CCc1ccccc1 97.2
ΔH = 223.4 - 207.5 = 15.9 kcal/mol